**Calculated vibrations (isolated molecules, harmonic)**

NC#CCOc1ccccc1, C9H9NO

Harmonic vibrations (cm^-1): 33, 61, 109, 147, 197, 227, 287, 353, 372, 421, 432, 511, 528, 593, 626, 640, 702, 764, 784, 808, 832, 899, 977, 995, 1014, 1032, 1042, 1060, 1107, 1170, 1196, 1210, 1255, 1280, 1301, 1338, 1361, 1406, 1490, 1498, 1534, 1638, 1651, 1653, 2328, 3041, 3120, 3183, 3190, 3205, 3212, 3222, 3556, 3649
Zero-point energy: 100.4 kcal/mol
Entropy at 298.15 K (vibrations below 60 cm^-1 counted as 60): 420.4 J/(mol K)
Rotational constants (GHz): 2.077, 0.626, 0.539

CCCNCS(C)(=O)=O, C5H13NO2S

Harmonic vibrations (cm^-1): 44, 58, 94, 134, 171, 185, 230, 270, 282, 305, 333, 386, 466, 506, 522, 717, 769, 794, 835, 910, 913, 949, 973, 994, 1019, 1088, 1144, 1157, 1170, 1178, 1221, 1294, 1307, 1333, 1350, 1372, 1383, 1408, 1424, 1456, 1469, 1479, 1489, 1498, 1509, 1518, 1527, 2955, 2983, 3037, 3043, 3063, 3064, 3085, 3095, 3112, 3121, 3170, 3183, 3518
Zero-point energy: 118.7 kcal/mol
Entropy at 298.15 K (vibrations below 60 cm^-1 counted as 60): 434.6 J/(mol K)
Rotational constants (GHz): 3.064, 0.622, 0.603